Bonds broken and formed (computed, gas phase, 298.15 K, bond dissociation enthalpies in kcal/mol, ±0.5 kcal/mol)

CC(=O)OCC(C)(C)C + OO (hydrogen peroxide) -> CC(=O)OCC(C)(C)O + CO (methanol): ΔH -50.8 kcal/mol
  broken: C-C in CC(=O)OCC(C)(C)C 88.2, O-O in OO (hydrogen peroxide) 50.1
  formed: C-O in CC(=O)OCC(C)(C)O 97.3, C-O in CO (methanol) 91.8